A molecule relaxed and distorted, computed positions (Å). Atoms in the order of the SMILES, hydrogens last

## CC(C)N[C@@H](CN)C(=O)O

Relaxed:
atom x y z
C1 0.007 0.903 2.093
C2 -0.316 -0.379 1.344
C3 -1.578 -1.027 1.884
N4 -0.504 -0.122 -0.090
C5 0.699 0.311 -0.790
C6 0.722 -0.280 -2.200
N7 0.664 -1.737 -2.122
C8 0.731 1.829 -0.936
O9 1.724 2.441 -1.222
O10 -0.464 2.404 -0.776
H11 0.918 1.375 1.727
H12 -0.810 1.618 1.998
H13 0.151 0.684 3.150
H14 0.523 -1.077 1.480
H15 -1.462 -1.268 2.938
H16 -2.424 -0.349 1.774
H17 -1.806 -1.949 1.348
H18 -0.797 -0.991 -0.527
H19 1.614 0.013 -0.265
H20 1.598 0.113 -2.718
H21 -0.166 0.063 -2.734
H22 0.471 -2.134 -3.031
H23 1.556 -2.110 -1.823
H24 -1.049 1.667 -0.501

5.197 eV higher:
atom x y z
C1 0.005 0.946 2.086
C2 -0.246 -0.471 1.401
C3 -1.403 -0.941 1.784
N4 -0.389 -0.078 -0.090
C5 0.660 0.333 -0.766
C6 0.731 -0.214 -2.118
N7 0.554 -1.764 -2.214
C8 0.761 1.782 -0.852
O9 1.717 2.457 -1.137
O10 -0.495 2.386 -0.798
H11 0.909 1.457 1.729
H12 -0.841 1.659 2.026
H13 0.093 0.693 3.126
H14 0.396 -1.072 1.424
H15 -1.346 -1.089 2.875
H16 -2.456 -0.277 1.751
H17 -1.952 -1.983 1.280
H18 -0.895 -0.960 -0.481
H19 1.520 0.115 -0.172
H20 1.616 0.234 -2.688
H21 -0.135 0.113 -2.662
H22 0.411 -2.102 -3.016
H23 1.471 -2.116 -2.016
H24 -1.118 1.714 -0.494